A relaxed molecule, calculated positions (pm). Atoms in no particular order

atom,x (pm),y (pm),z (pm)
C1,131.2,-292.3,58.5
H2,103.3,-177.9,-119.7
O3,-144.9,95.6,25.2
H4,-208.4,155.5,-217.8
C5,-38.2,-110.0,181.0
C6,-31.7,37.5,-175.0
F7,-90.4,510.4,-5.7
C8,-100.7,159.8,-232.0
H9,170.1,-510.0,213.7
H10,-60.7,-51.8,-230.5
O11,56.3,299.7,-114.1
H12,196.8,-363.5,10.2
H13,-104.5,-38.2,227.1
C14,101.3,-307.4,193.8
F15,-0.9,561.0,-194.5
C16,-7.4,-95.0,45.7
H17,102.5,-441.6,361.7
F18,-211.3,590.1,-164.3
O19,-140.7,387.2,-185.0
H20,76.6,47.1,-183.7
C21,-48.9,285.1,-168.0
H22,-8.9,-225.5,358.7
H23,-81.7,168.4,-339.1
C24,161.9,-419.4,273.4
C25,-108.9,511.1,-136.5
C26,77.9,-187.1,-15.0
C27,-67.8,18.6,-28.7
H28,262.3,-392.6,306.7
C29,15.8,-214.8,253.8

Bonds of each atom but hydrogen, with their lengths:
C1: H12 108.2, C14 139.4, C26 139.0
O3: C27 121.6
C5: H13 108.1, C16 139.6, C29 138.6
C6: C8 151.5, H10 109.1, H20 109.1, C27 151.9
F7: C25 132.1
C8: H4 108.7, C6 151.5, C21 149.9, H23 109.1
O11: C21 119.1
C14: C1 139.4, C24 150.2, C29 139.6
F15: C25 132.4
C16: C5 139.6, C26 139.4, C27 148.6
F18: C25 132.3
O19: C21 138.3, C25 136.8
C21: C8 149.9, O11 119.1, O19 138.3
C24: H9 108.8, C14 150.2, H17 108.7, H28 109.1
C25: F7 132.1, F15 132.4, F18 132.3, O19 136.8
C26: C1 139.0, H2 108.1, C16 139.4
C27: O3 121.6, C6 151.9, C16 148.6
C29: C5 138.6, C14 139.6, H22 108.3

Double bonds: O3=C27, O11=C21
Aromatic bonds: C1:C14, C1:C26, C5:C16, C5:C29, C14:C29, C16:C26

SMILES: Cc1ccc(C(=O)CCC(=O)OC(F)(F)F)cc1

Atoms in the order of the SMILES: C24, C14, C29, C5, C16, C27, O3, C6, C8, C21, O11, O19, C25, F7, F15, F18, C26, C1